Effects of one substituent (calculated, isolated molecules, 298.15 K, machine-learned potential, ±0.6 kcal/mol):

Bond dissociation enthalpy

| substituent | molecule | product | bond dissociation enthalpy (kcal/mol) |
| --- | --- | --- | --- |
| cyclopropyl | NCc1ccc(C2CC2)o1 | NCc1[c]cc(C2CC2)o1 + [H] | 119.1 |
| methoxy | COc1ccc(CN)o1 | COc1c[c]c(CN)o1 + [H] | 119.5 |
| hydroxy | NCc1ccc(O)o1 | NCc1[c]cc(O)o1 + [H] | 119.5 |
| ethyl | CCc1ccc(CN)o1 | CCc1c[c]c(CN)o1 + [H] | 119.6 |
| fluoro | NCc1ccc(F)o1 | NCc1[c]cc(F)o1 + [H] | 119.9 |
| H | 2-aminomethylfuran (NCc1ccco1) | NCc1[c]cco1 + [H] | 119.9 |
| chloro | NCc1ccc(Cl)o1 | NCc1[c]cc(Cl)o1 + [H] | 119.9 |
| 4-fluorophenyl | NCc1ccc(-c2ccc(F)cc2)o1 | NCc1[c]cc(-c2ccc(F)cc2)o1 + [H] | 119.9 |
| acetyl | CC(=O)c1ccc(CN)o1 | CC(=O)c1c[c]c(CN)o1 + [H] | 120.0 |
| methoxycarbonyl | COC(=O)c1ccc(CN)o1 | COC(=O)c1c[c]c(CN)o1 + [H] | 120.0 |
| carbamoyl | NCc1ccc(C(N)=O)o1 | NCc1[c]cc(C(N)=O)o1 + [H] | 120.0 |
| azidocarbonyl | [N-]=[N+]=NC(=O)c1ccc(CN)o1 | [N-]=[N+]=NC(=O)c1c[c]c(CN)o1 + [H] | 120.3 |

| substituent | molecule | product | bond dissociation enthalpy (kcal/mol) |
| --- | --- | --- | --- |
| methylthio | CSCNC(=O)c1cccc(Cl)c1 | CSC[N]C(=O)c1cccc(Cl)c1 + [H] | 105.5 |
| tert-butyl | CC(C)(C)CNC(=O)c1cccc(Cl)c1 | CC(C)(C)C[N]C(=O)c1cccc(Cl)c1 + [H] | 105.8 |
| hydroxymethyl | O=C(NCCO)c1cccc(Cl)c1 | O=C([N]CCO)c1cccc(Cl)c1 + [H] | 105.9 |
| isopropyl | CC(C)CNC(=O)c1cccc(Cl)c1 | CC(C)C[N]C(=O)c1cccc(Cl)c1 + [H] | 106.3 |
| phenyl | O=C(NCc1ccccc1)c1cccc(Cl)c1 | O=C([N]Cc1ccccc1)c1cccc(Cl)c1 + [H] | 106.3 |
| amino | NCNC(=O)c1cccc(Cl)c1 | NC[N]C(=O)c1cccc(Cl)c1 + [H] | 106.7 |
| bromo | O=C(NCBr)c1cccc(Cl)c1 | O=C([N]CBr)c1cccc(Cl)c1 + [H] | 107.0 |
| cyano | N#CCNC(=O)c1cccc(Cl)c1 | N#CC[N]C(=O)c1cccc(Cl)c1 + [H] | 107.1 |
| carbamoyl | NC(=O)CNC(=O)c1cccc(Cl)c1 | NC(=O)C[N]C(=O)c1cccc(Cl)c1 + [H] | 107.1 |
| methylsulfonyl | CS(=O)(=O)CNC(=O)c1cccc(Cl)c1 | CS(=O)(=O)C[N]C(=O)c1cccc(Cl)c1 + [H] | 109.0 |
| carboxy | O=C(O)CNC(=O)c1cccc(Cl)c1 | O=C(O)C[N]C(=O)c1cccc(Cl)c1 + [H] | 109.2 |
| acetamido | CC(=O)NCNC(=O)c1cccc(Cl)c1 | CC(=O)NC[N]C(=O)c1cccc(Cl)c1 + [H] | 109.6 |

Hydrolysis of the C(=O)-N bond with O

| substituent | molecule | product | reaction enthalpy (kcal/mol) |
| --- | --- | --- | --- |
| trifluoromethyl | O=CN(CCC(=O)O)CC(F)(F)F | O=C(O)CCNCC(F)(F)F + O=CO | 5.4 |
| silyl | O=CN(C[SiH3])CCC(=O)O | O=C(O)CCNC[SiH3] + O=CO | 8.3 |
| H | CN(C=O)CCC(=O)O | CNCCC(=O)O + O=CO | 8.7 |
| methylsulfinyl | CS(=O)CN(C=O)CCC(=O)O | CS(=O)CNCCC(=O)O + O=CO | 8.9 |
| 4-chlorophenyl | O=CN(CCC(=O)O)Cc1ccc(Cl)cc1 | O=C(O)CCNCc1ccc(Cl)cc1 + O=CO | 9.0 |
| 2-hydroxyethyl | O=CN(CCCO)CCC(=O)O | O=C(O)CCNCCCO + O=CO | 9.2 |